Distorted molecules, calculated positions (Å) and forces (kcal/mol/Å, ±0.2). Atoms in the order of the SMILES, hydrogens last

C[Si](C)(C)[C@@H](N)COC(F)(F)F

Energy above the relaxed shape: 33.6 kcal/mol

atom x y z Fx Fy Fz
C1 1.667 0.982 -1.017 -0.3 -0.5 0.0
Si2 0.272 1.179 0.205 -0.2 2.0 0.0
C3 -0.333 2.942 0.204 0.0 0.1 -0.5
C4 0.830 0.680 1.918 -0.2 0.1 0.1
C5 -1.198 0.079 -0.300 1.0 0.6 -1.1
N6 -1.412 0.227 -1.742 0.2 -0.1 0.8
C7 -1.109 -1.354 0.178 -9.0 3.9 3.7
O8 0.111 -1.910 -0.365 -10.2 -39.6 -2.9
C9 0.372 -3.172 -0.019 -15.6 -13.3 -8.3
F10 1.493 -3.546 -0.610 -32.2 -8.8 3.8
F11 0.527 -3.320 1.304 -19.3 -13.1 -27.0
F12 -0.887 -4.276 -0.494 81.4 72.0 32.0
H13 2.032 -0.044 -1.042 0.4 -0.1 -0.3
H14 2.500 1.632 -0.745 0.2 0.0 0.2
H15 1.351 1.260 -2.023 -0.1 0.0 0.1
H16 0.478 3.636 0.428 0.0 0.0 -0.1
H17 -0.741 3.203 -0.774 0.2 -0.3 0.5
H18 -1.117 3.095 0.947 -0.1 -0.1 0.1
H19 0.016 0.761 2.642 0.4 -0.1 -0.2
H20 1.196 -0.347 1.934 0.3 -0.1 0.3
H21 1.639 1.327 2.261 -0.4 -0.3 -0.1
H22 -2.070 0.509 0.207 0.5 -0.6 0.2
H23 -0.642 -0.188 -2.250 -0.3 0.1 -0.3
H24 -2.254 -0.251 -2.040 0.1 0.0 -0.1
H25 -1.948 -1.952 -0.184 2.8 -1.4 -0.3
H26 -1.066 -1.408 1.266 0.6 -0.4 -0.5

CP(C)[C@@H]1CC[C@H](c2ccc([N+](=O)[O-])cc2)C1=O

Energy above the relaxed shape: 145.7 kcal/mol

atom x y z Fx Fy Fz
C1 -3.883 0.586 -1.717 95.2 4.5 -54.2
P2 -2.511 0.386 -0.546 -30.1 7.9 55.8
C3 -3.129 1.632 0.884 -73.0 -138.0 -46.7
C4 -1.259 1.442 -1.296 -36.0 89.4 79.5
C5 -0.683 0.849 -2.424 32.1 -40.8 -122.8
C6 0.460 -0.096 -1.872 -155.9 -118.2 -118.7
C7 0.910 0.529 -0.780 177.1 29.6 99.9
C8 1.647 -0.364 0.276 -46.1 -23.9 18.5
C9 3.036 -0.295 0.640 -61.6 156.7 -166.4
C10 3.571 -1.052 1.502 85.6 -90.5 139.9
C11 2.773 -1.895 2.260 59.6 28.7 -25.1
N12 3.359 -2.766 3.254 107.2 73.2 -56.3
O13 4.603 -2.748 3.452 -30.9 10.3 -11.3
O14 2.621 -3.463 3.770 -92.8 -103.1 85.0
C15 1.486 -1.907 1.964 -142.6 -140.2 76.4
C16 0.765 -1.361 0.995 107.4 136.0 -93.2
C17 -0.107 1.354 -0.336 -51.9 139.0 219.5
O18 -0.016 1.975 0.900 -19.7 -70.0 -151.8
H19 -4.008 1.587 -1.951 -6.5 51.5 -6.8
H20 -4.737 0.250 -1.357 -88.6 -44.2 38.8
H21 -3.642 0.126 -2.693 -4.7 -4.9 13.7
H22 -4.060 0.930 1.263 43.6 49.4 -18.6
H23 -2.413 1.518 1.603 42.5 19.2 41.8
H24 -3.442 2.504 0.411 -5.3 39.0 -2.9
H25 -1.648 2.558 -1.383 17.8 -50.6 1.6
H26 -1.406 0.395 -3.204 28.2 8.3 31.5
H27 -0.192 1.657 -2.945 9.4 3.9 -15.9
H28 1.101 -0.377 -2.628 36.8 -12.1 -33.2
H29 -0.148 -1.051 -1.596 27.1 27.5 -6.9
H30 1.674 1.284 -1.139 -6.3 -7.5 10.2
H31 3.686 0.565 0.096 -36.5 -50.1 28.3
H32 4.588 -1.032 1.900 0.2 7.5 -19.1
H33 0.741 -2.684 2.446 49.2 28.9 2.9
H34 -0.244 -1.326 0.718 -30.7 -16.4 6.9

COP(=O)(/C=C/O)OC

Energy above the relaxed shape: 6.8 kcal/mol

atom x y z Fx Fy Fz
C1 -2.377 -1.565 -0.406 -0.3 0.1 -0.2
O2 -1.534 -0.809 0.474 -0.1 0.3 0.2
P3 -0.344 0.009 -0.157 -9.2 2.8 5.6
O4 -0.660 0.908 -1.268 0.5 -0.9 0.6
C5 0.356 0.807 1.246 0.0 -0.1 -0.4
C6 0.563 2.128 1.188 0.2 0.9 0.7
O7 1.087 2.897 2.162 -0.6 -0.2 -1.5
O8 0.641 -1.176 -0.556 -13.9 11.8 7.8
C9 1.703 -0.763 -1.377 49.1 -104.3 -19.0
H10 -1.821 -2.397 -0.832 0.0 0.0 0.0
H11 -3.196 -1.936 0.199 -0.1 -0.1 -0.1
H12 -2.757 -0.925 -1.200 0.1 -0.3 0.1
H13 0.607 0.229 2.126 0.0 -0.1 0.1
H14 0.306 2.702 0.309 0.1 -0.2 0.2
H15 1.279 2.350 2.929 0.3 -0.5 0.7
H16 2.439 -0.187 -0.882 8.9 22.5 13.9
H17 2.254 -1.793 -1.620 -22.1 49.9 8.6
H18 1.406 -0.385 -2.315 -13.0 18.4 -17.3

COC(CCC(=O)O)(OC)C1CC1

Energy above the relaxed shape: 36.4 kcal/mol

atom x y z Fx Fy Fz
C1 -1.086 -0.208 2.374 -38.2 -58.3 -59.4
O2 -0.948 0.214 0.961 -46.0 8.5 66.9
C3 0.332 0.350 0.569 30.0 -42.6 -106.5
C4 1.067 -1.024 0.512 -43.3 -6.7 -20.3
C5 0.248 -2.163 -0.267 41.7 46.0 58.3
C6 0.599 -2.166 -1.682 -65.1 -33.0 30.5
O7 1.546 -1.787 -2.212 118.3 52.1 -43.1
O8 -0.337 -2.766 -2.358 -58.3 -42.8 -52.7
O9 1.129 1.103 1.316 31.6 55.8 62.8
C10 0.706 2.474 1.515 33.8 -9.8 -26.5
C11 0.257 0.940 -0.895 37.6 -47.7 54.7
C12 -0.868 0.523 -1.701 -1.1 -22.6 -123.6
C13 -0.818 1.872 -1.184 13.7 35.4 -21.0
H14 -0.368 0.185 3.029 17.3 24.9 16.8
H15 -2.158 -0.056 2.640 25.1 5.1 -1.6
H16 -0.916 -1.324 2.336 -6.1 22.8 9.1
H17 1.212 -1.324 1.532 7.8 -6.5 10.5
H18 2.008 -0.876 0.010 8.7 -1.8 0.2
H19 0.578 -3.074 0.194 6.4 -17.7 -3.2
H20 -0.802 -2.133 -0.085 -17.0 7.9 -2.3
H21 -0.079 -2.901 -3.303 -0.4 10.3 27.5
H22 0.864 3.020 0.582 1.1 1.2 2.2
H23 -0.327 2.500 1.714 -27.6 3.1 14.9
H24 1.329 2.935 2.285 -5.9 -9.7 0.3
H25 1.214 0.976 -1.416 -5.0 7.4 9.3
H26 -0.709 0.367 -2.872 -2.5 11.6 60.1
H27 -1.614 -0.125 -1.398 -26.1 -25.6 24.5
H28 -0.466 2.617 -1.850 -10.3 20.8 -11.0
H29 -1.465 2.127 -0.408 -20.2 12.2 22.5